Calculated positions (Å), displacements from the relaxed shape (Å), forces (kcal/mol/Å, ±0.2) and work on the way back, half of force times distance (kcal/mol), distorted molecules. Atoms in the order of the SMILES, hydrogens last

**N#CCCCCOP(=O)(O)O**

atom x y z dx dy dz Fx Fy Fz work
N1 1.618 2.007 -0.701 0.000 0.000 0.000 0.2 -0.2 0.8 0.0
C2 1.572 1.365 0.259 0.000 0.000 0.000 0.0 0.5 -0.7 0.0
C3 1.453 0.492 1.424 0.000 0.000 0.000 0.4 0.1 0.2 0.0
C4 1.572 -0.989 1.034 0.000 0.000 0.000 -0.3 0.0 0.2 0.0
C5 0.676 -1.434 -0.118 0.000 0.000 0.000 0.1 0.1 0.1 0.0
C6 -0.809 -1.242 0.116 0.000 0.000 0.000 0.0 0.8 0.3 0.0
O7 -1.156 0.158 0.114 0.000 0.000 0.000 -0.1 -4.6 0.4 0.0
P8 -1.852 0.767 -1.180 0.000 0.000 0.000 21.1 -18.9 -10.7 0.0
O9 -2.904 -0.058 -1.748 0.000 0.000 0.000 -3.0 2.2 1.5 0.0
O10 -0.702 1.093 -2.190 0.000 0.000 0.000 4.5 -6.6 -5.5 0.0
O11 -2.192 2.185 -0.660 0.093 -0.001 -0.025 -99.5 25.2 32.3 5.0
H12 2.228 0.759 2.141 0.000 0.000 0.000 -0.2 -0.2 -0.2 0.0
H13 0.486 0.702 1.875 0.000 0.000 0.000 -0.1 -0.1 0.0 0.0
H14 1.344 -1.576 1.926 0.000 0.000 0.000 0.1 0.0 -0.2 0.0
H15 2.609 -1.198 0.773 0.000 0.000 0.000 0.1 0.0 -0.1 0.0
H16 0.958 -0.921 -1.040 0.000 0.000 0.000 -0.1 -0.1 0.1 0.0
H17 0.848 -2.499 -0.289 0.000 0.000 0.000 0.0 0.1 0.0 0.0
H18 -1.104 -1.621 1.094 0.000 0.000 0.000 -0.1 -0.5 0.4 0.0
H19 -1.397 -1.755 -0.643 0.000 0.000 0.000 0.0 -0.2 -0.1 0.0
H20 0.057 1.570 -1.816 0.000 0.000 0.000 -1.0 -0.3 -0.1 0.0
H21 -3.214 2.194 -0.391 0.000 0.000 0.000 78.1 2.9 -18.6 0.0

Sum of the work: 5.0 kcal/mol. Energy above the relaxed shape: 5.5 kcal/mol

**C#CC1=CCC[C@@H]1CC**

atom x y z dx dy dz Fx Fy Fz work
C1 1.084 3.348 0.178 -0.011 -0.003 -0.015 186.1 257.1 -30.4 1.2
C2 0.428 2.453 0.257 0.029 0.080 -0.076 -174.2 -263.3 35.7 14.4
C3 -0.309 1.219 0.474 0.077 0.027 0.017 -8.5 -20.8 -25.0 0.8
C4 -1.369 1.025 1.250 0.082 -0.011 -0.006 -38.4 15.2 17.5 1.7
C5 -2.057 -0.324 1.030 0.027 -0.011 -0.044 26.4 -8.3 90.0 1.6
C6 -1.019 -1.130 0.254 -0.019 -0.031 -0.063 35.1 41.2 89.8 3.8
C7 -0.127 -0.103 -0.351 0.001 -0.061 0.035 34.2 53.8 -41.8 2.4
C8 1.366 -0.451 -0.434 0.025 -0.027 0.064 -41.0 -21.7 -77.0 2.7
C9 1.497 -1.714 -1.402 -0.059 -0.053 -0.043 66.5 15.4 109.4 4.7
H10 1.731 4.220 0.056 0.038 0.000 -0.027 -17.3 -21.0 3.9 0.4
H11 -1.825 1.810 1.886 0.012 0.008 -0.027 9.0 -14.3 -8.6 -0.1
H12 -2.992 -0.245 0.568 0.008 -0.025 0.083 -30.3 9.0 -23.9 1.2
H13 -2.331 -0.804 2.090 0.030 -0.022 0.072 15.2 18.8 -49.0 1.7
H14 -1.466 -1.847 -0.288 -0.053 -0.014 0.086 -28.2 -51.1 -60.1 1.5
H15 -0.379 -1.659 0.983 -0.003 -0.026 -0.054 -8.3 0.6 -0.7 0.0
H16 -0.470 0.113 -1.390 0.039 -0.037 0.008 5.9 1.1 9.8 -0.1
H17 1.738 -0.612 0.532 0.003 -0.017 0.024 16.9 -11.9 30.6 -0.5
H18 1.920 0.353 -0.923 0.023 -0.065 -0.011 -2.8 3.3 7.3 0.2
H19 1.218 -1.543 -2.357 0.057 -0.038 0.007 -36.8 13.9 -65.0 1.5
H20 2.599 -1.820 -1.462 -0.015 0.080 -0.014 -11.3 -16.2 0.5 0.6
H21 1.049 -2.573 -0.897 -0.004 -0.042 0.040 1.6 -0.8 -13.2 0.3

Sum of the work: 39.9 kcal/mol. Energy above the relaxed shape: 38.9 kcal/mol

**N#CC[C@@H](Cl)CC[SiH3]**

atom x y z dx dy dz Fx Fy Fz work
N1 -2.651 -1.362 2.134 0.060 -0.011 0.061 -15.5 0.6 72.4 -1.7
C2 -2.442 -1.296 1.025 -0.043 0.101 0.064 26.8 -9.6 -115.3 4.8
C3 -2.049 -1.382 -0.434 -0.091 0.068 0.000 59.4 -74.5 5.1 5.2
C4 -0.450 -1.298 -0.614 0.005 -0.104 -0.075 -86.3 188.0 -79.2 7.0
Cl5 0.120 -1.453 -2.367 0.116 -0.005 -0.114 -18.8 -4.2 37.6 3.2
C6 0.028 0.195 -0.042 0.086 -0.004 0.042 -54.6 5.6 -77.3 4.0
C7 1.520 0.422 0.001 0.071 -0.014 0.073 -71.2 156.5 -151.6 9.2
Si8 2.080 2.246 0.404 0.174 0.087 -0.099 -161.6 -73.1 63.6 20.4
H9 -2.249 -2.411 -0.917 -0.048 0.017 -0.073 -8.5 32.0 29.2 0.6
H10 -2.499 -0.688 -1.061 0.001 0.012 -0.051 -20.0 34.5 -16.6 -0.6
H11 0.026 -1.849 -0.021 -0.064 0.099 -0.046 85.3 -128.9 94.8 11.3
H12 -0.464 0.309 0.876 0.001 -0.027 -0.046 -10.4 -2.1 39.5 0.9
H13 -0.562 0.938 -0.711 -0.006 0.012 0.022 28.0 -21.9 17.9 0.0
H14 1.766 0.248 -1.060 -0.094 -0.030 0.010 17.7 -6.6 11.0 0.7
H15 1.809 -0.236 0.579 -0.123 0.058 -0.006 90.0 -145.2 126.5 10.1
H16 1.383 2.393 1.880 -0.021 0.011 0.006 23.0 3.8 -38.7 0.3
H17 1.354 3.077 -0.468 0.068 -0.082 -0.077 -11.8 22.2 -23.0 0.4
H18 3.326 2.513 0.492 -0.044 0.174 0.003 128.5 22.9 4.1 0.8

Sum of the work: 76.6 kcal/mol. Energy above the relaxed shape: 74.3 kcal/mol

**C=C[C@@H]1C[C@@H]1[C@H]1CO1**

atom x y z dx dy dz Fx Fy Fz work
C1 -0.972 -1.115 2.137 -0.015 0.037 0.014 69.5 -97.8 4.0 2.3
C2 0.228 -0.757 1.639 -0.022 0.062 -0.028 -2.1 -114.2 49.7 4.2
C3 0.602 0.477 1.142 -0.019 -0.026 0.033 -18.9 74.2 -76.8 2.1
C4 -0.425 1.442 0.570 -0.020 -0.001 0.017 71.7 -31.4 -22.4 0.9
C5 0.565 0.755 -0.412 0.009 -0.002 -0.028 -25.8 -9.6 44.4 0.7
C6 0.034 -0.331 -1.287 -0.007 -0.034 0.000 -10.4 26.0 29.2 0.4
C7 0.205 -0.197 -2.727 0.000 0.007 0.008 -42.7 -33.5 -37.5 0.3
O8 1.051 -1.035 -1.949 0.023 0.049 0.014 2.8 -26.6 -5.6 0.7
H9 -1.144 -2.210 2.516 0.008 -0.067 0.009 6.1 56.0 -17.4 1.9
H10 -1.720 -0.458 2.109 0.054 -0.014 -0.021 -71.9 53.1 3.8 2.4
H11 1.018 -1.575 1.706 -0.026 -0.018 0.017 -19.5 28.5 -5.6 0.1
H12 1.375 0.992 1.608 -0.098 0.026 0.017 34.3 12.1 17.5 1.4
H13 -1.375 1.085 0.475 0.055 -0.018 -0.052 -56.6 -15.2 -2.5 1.4
H14 -0.297 2.464 0.725 -0.015 -0.036 0.000 2.1 31.8 7.7 0.6
H15 1.395 1.276 -0.831 0.038 -0.075 -0.029 7.8 11.3 -0.9 0.3
H16 -0.809 -0.867 -0.798 -0.017 0.010 0.108 14.9 -1.3 -19.9 1.2
H17 -0.550 -0.723 -3.472 -0.049 -0.025 -0.080 40.0 23.4 37.9 2.8
H18 0.740 0.640 -3.121 0.019 -0.013 0.031 -1.2 13.1 -5.6 0.2

Sum of the work: 23.6 kcal/mol. Energy above the relaxed shape: 23.6 kcal/mol

**C=C[C@@H]1O[C@H]1[SiH3]**

atom x y z dx dy dz Fx Fy Fz work
C1 -1.675 -2.127 0.559 -0.009 0.004 0.001 11.5 -2.2 9.0 0.1
C2 -1.489 -0.833 0.327 0.006 0.001 0.023 20.9 -2.0 2.8 -0.1
C3 -0.183 -0.137 0.495 0.019 0.014 0.023 -35.5 -2.8 -6.2 0.4
O4 -0.250 1.223 0.971 0.011 0.043 -0.012 4.2 -14.1 13.4 0.4
C5 0.190 0.966 -0.375 0.025 -0.025 0.014 -39.7 26.9 -29.4 1.0
Si6 1.934 1.419 -0.658 -0.024 0.004 0.036 23.5 -11.0 -30.7 0.9
H7 -0.853 -2.731 0.932 -0.005 0.010 0.018 -4.7 -2.0 -1.4 0.0
H8 -2.644 -2.576 0.434 -0.022 0.035 0.018 -1.2 -3.8 -1.9 0.1
H9 -2.300 -0.268 -0.037 0.016 -0.051 0.005 -17.2 19.4 -7.4 0.7
H10 0.579 -0.759 0.887 -0.020 -0.005 -0.003 18.4 -6.6 13.4 0.2
H11 -0.607 1.320 -1.094 -0.015 0.028 0.015 22.9 -14.4 12.1 0.3
H12 2.387 0.951 -2.038 0.025 -0.006 -0.001 -6.9 5.2 14.8 0.1
H13 2.740 0.709 0.320 -0.022 -0.024 -0.016 5.0 -2.8 8.8 0.1
H14 2.166 2.849 -0.594 0.012 -0.025 0.008 -1.2 10.2 2.7 0.1

Sum of the work: 4.2 kcal/mol. Energy above the relaxed shape: 4.2 kcal/mol